**Calculated bonds broken and formed (gas phase, 298.15 K, bond dissociation enthalpies in kcal/mol, ±0.5 kcal/mol)**

O=P(O)(O)C=CCO + C (methane) -> CP(=O)(O)O (methylphosphonic acid) + C=CCO (allyl alcohol); broken P-C in O=P(O)(O)C=CCO 105.9, C-H in C (methane) 104.7; formed P-C in CP(=O)(O)O (methylphosphonic acid) 94.4, C-H in C=CCO (allyl alcohol) 111.2; ΔH 210.6 - 205.6 = 5.0 kcal/mol

COCC1CNC1=O + F (hydrogen fluoride) -> CF (fluoromethane) + O=C1NCC1CO; broken C-O in COCC1CNC1=O 84.2, F-H in F (hydrogen fluoride) 136.3; formed C-F in CF (fluoromethane) 110.3, O-H in O=C1NCC1CO 106.7; ΔH 220.5 - 217.0 = 3.5 kcal/mol